Reaction thermochemistry (computed, gas phase, 298.15 K, ±0.7 kcal/mol):

| reaction | type | ΔH (kcal/mol) |
| --- | --- | --- |
| N#CC1CCN([N+](=O)[O-])C(=O)C1 + C ⇌ C#N + CC1CCN([N+](=O)[O-])C(=O)C1 | exchange of groups with methane | 5.2 |
| N#CC1CCNC(=O)C1 + O ⇌ NC(=O)C1CCNC(=O)C1 | addition of water to the C≡N bond | -18.6 |
| N#CN1CCC(C(N)=O)CC1=O + O ⇌ N + N#CN1CCC(C(=O)O)CC1=O | hydrolysis of the C(=O)-N bond | 1.5 |
| N#CN1CCC(C2CC2)CC1=O + [H][H] ⇌ CCCC1CCN(C#N)C(=O)C1 | opening of the three-membered ring with hydrogen | -35.5 |
| N#CN1CCC(C=O)CC1=O + [H][H] ⇌ N#CN1CCC(CO)CC1=O | hydrogenation of the C=O bond | -19.2 |
| N#CN1CCC(CN)CC1=O + ClCl ⇌ N#CN1CCC(C(N)Cl)CC1=O + Cl | chlorination of a saturated carbon | -34.7 |
| N#CN1CCC(Cc2ccccc2)CC1=O + ClCl ⇌ N#CN1CCC(Cc2ccc(Cl)cc2)CC1=O + Cl | chlorination of the aromatic ring | -29.0 |
| N#CN1CCC(Cl)CC1=O ⇌ N#CN1CC=CCC1=O + Cl | loss of hydrogen chloride | 14.3 |
| N#CN1CCC(F)CC1=O + ClCl ⇌ N#CN1CCC(F)(Cl)CC1=O + Cl | chlorination of a saturated carbon | -30.6 |
| N#CN1CCC(S)CC1=O + ClCl ⇌ N#CN1C(=O)CC(S)CC1Cl + Cl | chlorination of a saturated carbon | -26.9 |
| N#CN1CCC([N+](=O)[O-])CC1=O + ClCl ⇌ N#CN1CCC([N+](=O)[O-])C(Cl)C1=O + Cl | chlorination of a saturated carbon | -23.6 |
| N#CN1CCCCC1=O + ClCl ⇌ N#CN1CCC(Cl)CC1=O + Cl | chlorination of a saturated carbon | -29.7 |